# Enthalpies of isomers, computed (isolated molecules, 298.15 K)

## C18H30N2OS (±0.9 kcal/mol)

isomer	relative enthalpy (kcal/mol)
C#CN1C[C@H]2SCC[C@H]2[C@]1(C)O[C@@H](C)CNC1CCCCC1	31.4
C[C@H](n1ccc2c1CCSCC2)[C@]1(N(C)C)CCCCOC1	14.5
C(=N\[C@]12CCSC[C@H]1OC[C@H]1CNCC[C@@H]12)/C1CCCCC1	0.0

## C16H21NO2 (±0.3 kcal/mol)

isomer	relative enthalpy (kcal/mol)
C#C[C@H]1COCO[C@H]1Cc1cncc(C(C)(C)C)c1	1.3
C#C[C@H]1COCO[C@@H]1Cc1cncc(C(C)(C)C)c1	0.0

## C12H11F3O (±0.3 kcal/mol)

isomer	relative enthalpy (kcal/mol)
C=CC[C@H]1O[C@H]1c1ccc(C(F)(F)F)cc1	0.5
C=CC[C@H]1O[C@@H]1c1ccc(C(F)(F)F)cc1	0.0

## C13H15NO2 (±0.3 kcal/mol)

isomer	relative enthalpy (kcal/mol)
NC(=O)C/C=C\C(=O)CCc1ccccc1	0.4
NC(=O)C/C=C/C(=O)CCc1ccccc1	0.0

## C16H26O2S (±0.3 kcal/mol)

isomer	relative enthalpy (kcal/mol)
C=C[C@H]1CO[C@H]2[C@@H](S)C[C@@H](CCO)[C@H]3C[C@@H](C)C[C@]123	11.3
C=C[C@H]1CO[C@@H]2[C@H](S)C[C@H](CCO)[C@@H]3C[C@H](C)C[C@@]132	6.7
C=C[C@H]1CO[C@H]2[C@@H](S)C[C@H](CCO)[C@H]3C[C@H](C)C[C@]123	5.9
C=C[C@H]1CO[C@H]2[C@H](S)C[C@H](CCO)[C@@H]3C[C@@H](C)C[C@@]132	0.0

## C9H14O4 (±0.2 kcal/mol)

isomer	relative enthalpy (kcal/mol)
CC(=O)O[C@@H]1CC[C@H](C(=O)O)CC1	0.2
CC(=O)O[C@@H]1CC[C@@H](C(=O)O)CC1	0.0